Conformers, computed (isolated molecules, atoms numbered as in the SMILES, hydrogens last, ±0.4 kJ/mol)

O=S(=O)(N[C@H]1CCCN[C@H]2CCOC[C@H]21)[C@@H]1CNCCC[C@@H]1F:

conformer: shape | relative energy (kJ/mol)
1: O1-S2-N4-C5 43°; S2-N4-C5-C6 102°; O1-S2-C16-C17 176°; hydrogen bond N4-H···N9 2.18 Å | 0.00
2: O1-S2-N4-C5 -127°; S2-N4-C5-C6 71°; O1-S2-C16-C17 177°; hydrogen bond N4-H···N9 2.07 Å | 1.12
3: O1-S2-N4-C5 20°; S2-N4-C5-C6 124°; O1-S2-C16-C17 -168°; hydrogen bond N4-H···N9 2.14 Å | 4.92
4: O1-S2-N4-C5 -109°; S2-N4-C5-C6 67°; O1-S2-C16-C17 -172°; hydrogen bond N4-H···N9 2.09 Å | 5.32
5: O1-S2-N4-C5 -180°; S2-N4-C5-C6 87°; O1-S2-C16-C17 65°; N9 on C10 axial; C5 on C15 equatorial | 7.10

O=S(=O)(N[C@H]1CCCN[C@H]2CCOC[C@@H]21)[C@H]1CNCCC[C@@H]1F:

1: O1-S2-N4-C5 67°; S2-N4-C5-C6 101°; O1-S2-C16-C17 43°; N9 on C10 equatorial; C5 on C15 equatorial; hydrogen bond N4-H···N18 2.07 Å | 0.00
2: O1-S2-N4-C5 48°; S2-N4-C5-C6 108°; O1-S2-C16-C17 50°; N9 on C10 equatorial; C5 on C15 equatorial | 8.67
3: O1-S2-N4-C5 13°; S2-N4-C5-C6 137°; O1-S2-C16-C17 -57°; N9 on C10 equatorial; C5 on C15 equatorial | 10.79
4: O1-S2-N4-C5 23°; S2-N4-C5-C6 78°; O1-S2-C16-C17 51°; N9 on C10 equatorial; C5 on C15 equatorial | 11.24
5: O1-S2-N4-C5 28°; S2-N4-C5-C6 118°; O1-S2-C16-C17 48°; N9 on C10 equatorial; C5 on C15 equatorial | 17.95

O=S(=O)(N[C@H]1CCCNCNC1)[C@H]1C[C@@H](F)NCO1:

1: O1-S2-N4-C5 20°; S2-N4-C5-C6 146°; O1-S2-C13-C14 178°; S2 on C13 equatorial; F16 on C15 equatorial | 0.00
2: O1-S2-N4-C5 -152°; S2-N4-C5-C6 96°; O1-S2-C13-C14 69°; S2 on C13 equatorial; F16 on C15 equatorial | 1.32
3: O1-S2-N4-C5 -31°; S2-N4-C5-C6 109°; O1-S2-C13-C14 41°; S2 on C13 equatorial; F16 on C15 equatorial | 7.50
4: O1-S2-N4-C5 -47°; S2-N4-C5-C6 -100°; O1-S2-C13-C14 -65°; S2 on C13 equatorial; F16 on C15 equatorial | 16.31

O=S(=O)(N[C@H]1CCCNCNC1)[C@@H]1C[C@@H](F)NCO1:

1: O1-S2-N4-C5 136°; S2-N4-C5-C6 152°; O1-S2-C13-C14 179° | 0.00
2: O1-S2-N4-C5 -43°; S2-N4-C5-C6 132°; O1-S2-C13-C14 -71°; S2 on C13 equatorial; F16 on C15 axial | 4.13
3: O1-S2-N4-C5 156°; S2-N4-C5-C6 139°; O1-S2-C13-C14 -70°; S2 on C13 equatorial; F16 on C15 axial | 5.37
4: O1-S2-N4-C5 146°; S2-N4-C5-C6 146°; O1-S2-C13-C14 179°; S2 on C13 equatorial; F16 on C15 axial | 9.96
5: O1-S2-N4-C5 141°; S2-N4-C5-C6 148°; O1-S2-C13-C14 175°; S2 on C13 equatorial; F16 on C15 axial | 10.01

O=S(=O)(N[C@H]1CCCO1)C1CC1:

1: O1-S2-N4-C5 -45°; S2-N4-C5-C6 165°; O1-S2-C10-C11 -94° | 0.00
2: O1-S2-N4-C5 -27°; S2-N4-C5-C6 172°; O1-S2-C10-C11 -94° | 5.82
3: O1-S2-N4-C5 -44°; S2-N4-C5-C6 92°; O1-S2-C10-C11 -97° | 7.51
4: O1-S2-N4-C5 136°; S2-N4-C5-C6 77°; O1-S2-C10-C11 29° | 10.05
5: O1-S2-N4-C5 -173°; S2-N4-C5-C6 -53°; O1-S2-C10-C11 -155° | 12.18

O=S(=O)(N[C@H]1CCCO1)[C@@H]1CCN1:

1: O1-S2-N4-C5 -158°; S2-N4-C5-C6 173°; O1-S2-C10-C11 54° | 0.00
2: O1-S2-N4-C5 -179°; S2-N4-C5-C6 164°; O1-S2-C10-C11 159° | 0.72
3: O1-S2-N4-C5 -158°; S2-N4-C5-C6 168°; O1-S2-C10-C11 53° | 1.17
4: O1-S2-N4-C5 -10°; S2-N4-C5-C6 155°; O1-S2-C10-C11 168° | 3.85
5: O1-S2-N4-C5 -177°; S2-N4-C5-C6 108°; O1-S2-C10-C11 35° | 8.05